Enthalpies of homolysis, computed (isolated molecules, 298.15 K, some bonds left out, ±0.4 kcal/mol):

CC(=O)OC(=S)CS:

bond: radicals formed | enthalpy of homolysis (kcal/mol)
C-H: [CH2]C(=O)OC(=S)CS + hydrogen atom, [H] | 97.5
C-C: methyl radical, [CH3] + O=[C]OC(=S)CS | 91.6
S-H: CC(=O)OC(=S)C[S] + hydrogen atom, [H] | 87.5
C-O: CC([O])=O + S=[C]CS | 85.3
C-C: CC(=O)O[C]=S + [CH2]S | 80.4
C-H: CC(=O)OC(=S)[CH]S + hydrogen atom, [H] | 77.8
C-O: acetyl radical, C[C]=O + [O]C(=S)CS | 65.6
C-S: [CH2]C(=S)OC(C)=O + sulfanyl radical, [SH] | 58.7

CC(=O)OC(C)=S:

C-H: [CH2]C(=O)OC(C)=S + hydrogen atom, [H] | 99.1
C-C: methyl radical, [CH3] + CC(=S)O[C]=O | 90.3
C-C: CC(=O)O[C]=S + methyl radical, [CH3] | 87.8
C-H: [CH2]C(=S)OC(C)=O + hydrogen atom, [H] | 86.6
C-O: CC([O])=O + C[C]=S | 83.9
C-O: acetyl radical, C[C]=O + CC([O])=S | 64.0

CC(=O)OCC=S:

C-O: acetyl radical, C[C]=O + [O]CC=S | 100.2
C-H: [CH2]C(=O)OCC=S + hydrogen atom, [H] | 98.8
C-C: methyl radical, [CH3] + O=[C]OCC=S | 96.1
C-H: CC(=O)OC[C]=S + hydrogen atom, [H] | 91.2
C-C: [CH2]OC(C)=O + [CH]=S | 83.3
C-H: CC(=O)O[CH]C=S + hydrogen atom, [H] | 77.3
C-O: CC([O])=O + [CH2]C=S | 67.8

CC(=S)B(O)O:

O-H: CC(=S)B([O])O + hydrogen atom, [H] | 111.5
C-B: C[C]=S + O[B]O | 98.0
C-H: [CH2]C(=S)B(O)O + hydrogen atom, [H] | 81.6
C-C: methyl radical, [CH3] + OB(O)[C]=S | 80.1

CC(=S)C(=O)O:

O-H: CC(=S)C([O])=O + hydrogen atom, [H] | 107.2
C-C: methyl radical, [CH3] + O=C(O)[C]=S | 85.5
C-C: C[C]=S + O=[C]O | 83.0
C-H: [CH2]C(=S)C(=O)O + hydrogen atom, [H] | 82.9

CC(=S)C(C)(C)C:

C-H: [CH2]C(C)(C)C(C)=S + hydrogen atom, [H] | 101.7
C-H: [CH2]C(=S)C(C)(C)C + hydrogen atom, [H] | 83.0
C-C: methyl radical, [CH3] + CC(C)(C)[C]=S | 82.6
C-C: C[C]=S + tert-butyl radical, C[C](C)C | 79.6
C-C: C[C](C)C(C)=S + methyl radical, [CH3] | 67.4